Bond dissociation enthalpies, computed (isolated molecules, 298.15 K, ±0.5 kcal/mol)

CC1CSC(CN)C1:

bond	radicals formed	bond dissociation enthalpy (kcal/mol)
C-C	methyl radical ([CH3]) + NCC1C[CH]CS1	88.1
C-C	CC1C[CH]SC1 + [CH2]N	75.0
C-N	[CH2]C1CC(C)CS1 + amino radical ([NH2])	85.7
C-H	[CH2]C1CSC(CN)C1 + hydrogen atom ([H])	101.6
C-H	C[C]1CSC(CN)C1 + hydrogen atom ([H])	97.4
C-H	CC1[CH]SC(CN)C1 + hydrogen atom ([H])	91.6
C-H	CC1CS[C](CN)C1 + hydrogen atom ([H])	91.4
C-H	CC1CSC([CH]N)C1 + hydrogen atom ([H])	90.8
N-H	CC1CSC(C[NH])C1 + hydrogen atom ([H])	100.2
C-H	CC1[CH]C(CN)SC1 + hydrogen atom ([H])	98.3

CC1CSC1S(N)(=O)=O:

bond	radicals formed	bond dissociation enthalpy (kcal/mol)
C-C	methyl radical ([CH3]) + NS(=O)(=O)C1[CH]CS1	90.9
C-S	CC1[CH]SC1 + N[S](=O)=O	69.8
N-S	CC1CSC1[S](=O)=O + amino radical ([NH2])	77.9
C-H	[CH2]C1CSC1S(N)(=O)=O + hydrogen atom ([H])	102.2
C-H	C[C]1CSC1S(N)(=O)=O + hydrogen atom ([H])	96.6
C-H	CC1[CH]SC1S(N)(=O)=O + hydrogen atom ([H])	95.3
C-H	CC1CS[C]1S(N)(=O)=O + hydrogen atom ([H])	92.7
N-H	CC1CSC1S([NH])(=O)=O + hydrogen atom ([H])	107.2